Enthalpies of isomers (computed, gas phase, 298.15 K)

C14H28N2O5Si (±0.3 kcal/mol)

isomer	enthalpy above the lowest of these (kcal/mol)
C[C@H](CN)OC(=O)C[C@@H]1C[C@H]2OCOC[C@@]2([Si](C)(C)CN)O1	0.0
C[C@H](CN)OC(=O)C[C@H]1C[C@@H]2OCOC[C@]2([Si](C)(C)CN)O1	0.6
C[C@H](CN)OC(=O)C[C@H]1C[C@@H]2OCOC[C@@]2([Si](C)(C)CN)O1	7.5
C[C@H](CN)OC(=O)C[C@H]1C[C@H]2OCOC[C@]2([Si](C)(C)CN)O1	7.8

C13H25BN4O5 (±0.3 kcal/mol)

isomer	enthalpy above the lowest of these (kcal/mol)
CCO[C@H](Cc1nnon1)O[C@H](C)CCC[C@@H]1NC[C@H]1B(O)O	0.0
CCO[C@H](Cc1nnon1)O[C@@H](C)CCC[C@H]1NC[C@@H]1B(O)O	3.4
CCO[C@H](Cc1nnon1)O[C@@H](C)CCC[C@H]1NC[C@H]1B(O)O	3.8
CCO[C@H](Cc1nnon1)O[C@H](C)CCC[C@H]1NC[C@@H]1B(O)O	4.5

C7H14BNO3S (±0.2 kcal/mol)

isomer	enthalpy above the lowest of these (kcal/mol)
O=C(B(O)O)[C@H]1CC[C@H](S)CNC1	0.0
O=C(B(O)O)[C@H]1CC[C@@H](S)CNC1	2.5

C11H16NOP (±0.2 kcal/mol)

isomer	enthalpy above the lowest of these (kcal/mol)
CP(C)/C=C/[C@H](O)c1ccc(N)cc1	0.0
CP(C)/C=C\[C@H](O)c1ccc(N)cc1	0.6

C15H22N4O3 (±0.3 kcal/mol)

isomer	enthalpy above the lowest of these (kcal/mol)
CCO[C@]1(/C=N\O)CC[C@H](CNc2ccnc(C(C)=O)n2)C1	0.0
CCO[C@]1(/C=N/O)CC[C@@H](CNc2ccnc(C(C)=O)n2)C1	1.3
CCO[C@]1(/C=N/O)CC[C@H](CNc2ccnc(C(C)=O)n2)C1	1.8
CCO[C@]1(/C=N\O)CC[C@@H](CNc2ccnc(C(C)=O)n2)C1	2.9

C9H15N3O2Si (±0.7 kcal/mol)

isomer	enthalpy above the lowest of these (kcal/mol)
CC(=O)Nc1cc([Si](C)(C)C)nc(O)n1	0.0
CC(=O)COc1cnc([Si](C)(C)C)nn1	61.5
C[Si](C)(C)c1cc(NN)ccc1[N+](=O)[O-]	104.6

C8H18O2Si (±0.5 kcal/mol)

isomer	enthalpy above the lowest of these (kcal/mol)
C[Si](C)(C)CC(=O)CCCO	0.0
C[Si](C)(C)/C=C/[C@H](O)CCO	18.2
C[Si](C)(C)CO/C=C\CCO	30.6
COC/C=C/[C@H](O)[Si](C)(C)C	34.1

C11H10F2S (±0.2 kcal/mol)

isomer	enthalpy above the lowest of these (kcal/mol)
FC(F)/C=C/C=C/C=C/c1cccs1	0.0
FC(F)/C=C/C=C\C=C\c1cccs1	1.5
FC(F)/C=C/C=C/C=C\c1cccs1	3.0
FC(F)/C=C/C=C\C=C/c1cccs1	4.7